**Calculated isomers (isolated molecules, 298.15 K, ±0.013 eV)**

**C18H28N2**

isomer: enthalpy above the lowest of these (eV)
c1cnc(CCC[C@H]2CCCC[C@H]3CCC[C@@H]3C2)cn1: 0.000
c1cnc(CCC[C@H]2CCCC[C@@H]3CCC[C@H]3C2)cn1: 0.003
c1cnc(CCC[C@H]2CCCC[C@H]3CCC[C@H]3C2)cn1: 0.042
c1cnc(CCC[C@H]2CCCC[C@@H]3CCC[C@@H]3C2)cn1: 0.052

**C11H16F4O4S**

C[C@H]1COC[C@H]2CC[C@@](F)(S(C)(=O)=O)[C@]21OC(F)(F)F: 0.000
C[C@H]1COC[C@H]2CC[C@](F)(S(C)(=O)=O)[C@@]21OC(F)(F)F: 0.022
C[C@H]1COC[C@@H]2CC[C@](F)(S(C)(=O)=O)[C@]21OC(F)(F)F: 0.063
C[C@H]1COC[C@H]2CC[C@@](F)(S(C)(=O)=O)[C@@]21OC(F)(F)F: 0.147

**C8H8BrNO**

CC(=O)Nc1ccccc1Br: 0.000
O[C@H](Br)/C=C/c1ccncc1: 1.236

**C14H20BN3O2**

C=COB(O)c1ccc2c(c1)[C@H](N(C)[C@H]1CCN1)CN2: 0.000
C=COB(O)c1ccc2c(c1)[C@H](N(C)[C@@H]1CCN1)CN2: 0.045

**C11H9F4NO**

O=C(Cc1ccc(C(F)(F)F)cc1)/N=C/CF: 0.000
O=C(Cc1ccc(C(F)(F)F)cc1)/N=C\CF: 0.010

**C4H9NS2**

CSC(=S)CCN: 0.000
C/N=C(\S)CSC: 0.128
C=CCSSCN: 0.257
CS[C@]1(CN)CS1: 0.346
S[C@H]1CCN(S)C1: 0.390
CSC/C=N/CS: 0.408
CSC/N=C/CS: 0.439
CS[C@]1(N)C[C@@H]1S: 0.666

**C7H8N8S**

CN(C)c1cnc(/N=C/c2nnns2)nn1: 0.000
CN(C)c1cnc(/N=C\c2nnns2)nn1: 0.142

**C5H7NO4**

CC(=O)CN(C=O)C(=O)O: 0.000
COC(=O)C(=O)NC(C)=O: 0.204
CC(=O)OCC(O)(O)C#N: 0.954
NC(=O)C(=O)C(=O)CCO: 1.056
CO[C@H](O)C(=O)OCC#N: 1.768
CO/C=N/OC(=O)CC=O: 3.101
COC(=O)/C=C\C[N+](=O)[O-]: 3.958
COC(=O)C/C=C/[N+](=O)[O-]: 4.011
COC(=O)[C@H]1C[C@@H]1[N+](=O)[O-]: 4.127
CC(=O)CO/C=C/[N+](=O)[O-]: 4.696
C#CCCC(O)(O)[N+](=O)[O-]: 4.952
C#C[C@](O)(C[N+](=O)[O-])OC: 5.765